Calculated conformers (isolated molecules, atoms numbered as in the SMILES, hydrogens last, machine-learned potential, ±0.1 kcal/mol)

CC(=O)NCC(O)(O)[Si](C)(C)C:

conformer	shape	energy above the lowest (kcal/mol)
1	C1-C2-N4-C5 179°; C2-N4-C5-C6 75°; N4-C5-C6-O7 -73°; C5-C6-O7-H19 24°; C5-C6-O8-H20 -165°; hydrogen bond O7-H···O3 1.82 Å	0.00
2	C1-C2-N4-C5 177°; C2-N4-C5-C6 83°; N4-C5-C6-O7 -176°; C5-C6-O7-H19 163°; C5-C6-O8-H20 -19°; hydrogen bond O8-H···O3 1.94 Å	1.05
3	C1-C2-N4-C5 177°; C2-N4-C5-C6 74°; N4-C5-C6-O7 168°; C5-C6-O7-H19 95°; C5-C6-O8-H20 21°; hydrogen bond O8-H···O3 1.80 Å	1.25
4	C1-C2-N4-C5 172°; C2-N4-C5-C6 138°; N4-C5-C6-O7 61°; C5-C6-O7-H19 -171°; C5-C6-O8-H20 41°	1.27

COc1ccc([C@H](CBr)CC=O)cc1:

conformer	shape	energy above the lowest (kcal/mol)
1	C1-O2-C3-C4 179°; C5-C6-C7-C8 -87°; C6-C7-C8-Br9 -69°; C6-C7-C10-C11 -164°; C7-C10-C11-O12 3°	0.00
2	C1-O2-C3-C4 0°; C5-C6-C7-C8 -87°; C6-C7-C8-Br9 -68°; C6-C7-C10-C11 -164°; C7-C10-C11-O12 3°	0.06
3	C1-O2-C3-C4 0°; C5-C6-C7-C8 62°; C6-C7-C8-Br9 172°; C6-C7-C10-C11 -71°; C7-C10-C11-O12 -11°	0.11
4	C1-O2-C3-C4 -179°; C5-C6-C7-C8 -84°; C6-C7-C8-Br9 171°; C6-C7-C10-C11 -57°; C7-C10-C11-O12 135°	0.51
5	C1-O2-C3-C4 0°; C5-C6-C7-C8 -116°; C6-C7-C8-Br9 63°; C6-C7-C10-C11 -165°; C7-C10-C11-O12 2°	0.77

NC[C@H]1C(=O)OC[C@H]1F:

conformer	shape	energy above the lowest (kcal/mol)
1	H10-N1-C2-C3 178°; N1-C2-C3-C4 72°	0.00
2	H10-N1-C2-C3 80°; N1-C2-C3-C4 -179°	0.08
3	H10-N1-C2-C3 -56°; N1-C2-C3-C4 -47°	0.73
4	H10-N1-C2-C3 -55°; N1-C2-C3-C4 67°	0.82
5	H10-N1-C2-C3 64°; N1-C2-C3-C4 -180°	1.28

NC[C@H]1C(=O)OC[C@@H]1F:

conformer	shape	energy above the lowest (kcal/mol)
1	H10-N1-C2-C3 77°; N1-C2-C3-C4 -59°	0.00
2	H10-N1-C2-C3 -163°; N1-C2-C3-C4 -55°	0.16
3	H10-N1-C2-C3 172°; N1-C2-C3-C4 -180°	1.41
4	H10-N1-C2-C3 -65°; N1-C2-C3-C4 71°	1.63
5	H10-N1-C2-C3 64°; N1-C2-C3-C4 65°	1.72

COC(=O)N(N)C(=O)O:

conformer	shape	energy above the lowest (kcal/mol)
1	C1-O2-C3-O4 0°; O2-C3-N5-N6 0°; C3-N5-N6-H13 123°; C3-N5-C7-O8 180°; N5-C7-O9-H15 0°; hydrogen bond O9-H···O4 1.64 Å	0.00
2	C1-O2-C3-O4 0°; O2-C3-N5-N6 -179°; C3-N5-N6-H13 -58°; C3-N5-C7-O8 1°; N5-C7-O9-H15 0°	3.71
3	C1-O2-C3-O4 -2°; O2-C3-N5-N6 171°; C3-N5-N6-H13 56°; C3-N5-C7-O8 -175°; N5-C7-O9-H15 0°; hydrogen bond N6-H···O8 2.04 Å	6.31
4	C1-O2-C3-O4 0°; O2-C3-N5-N6 0°; C3-N5-N6-H13 -58°; C3-N5-C7-O8 -1°; N5-C7-O9-H15 0°	6.63
5	C1-O2-C3-O4 -1°; O2-C3-N5-N6 172°; C3-N5-N6-H13 29°; C3-N5-C7-O8 -171°; N5-C7-O9-H15 -179°	7.85

CSC[C@H](C#N)S(C)(=O)=O:

conformer	shape	energy above the lowest (kcal/mol)
1	C1-S2-C3-C4 91°; S2-C3-C4-C5 -65°; C3-C4-S7-C8 178°	0.00
2	C1-S2-C3-C4 -89°; S2-C3-C4-C5 57°; C3-C4-S7-C8 86°	0.32
3	C1-S2-C3-C4 -76°; S2-C3-C4-C5 -67°; C3-C4-S7-C8 174°	0.46
4	C1-S2-C3-C4 90°; S2-C3-C4-C5 -66°; C3-C4-S7-C8 72°	0.76
5	C1-S2-C3-C4 -74°; S2-C3-C4-C5 -67°; C3-C4-S7-C8 72°	0.96